Relaxed molecules: computed positions (bohr); atoms in the order of the SMILES, hydrogens last

atom x y z
O1 -1.121 -3.415 3.236
N2 -0.451 -1.219 3.051
O3 0.932 -0.098 4.517
C4 -1.387 0.260 0.814
C5 0.792 1.037 -0.795
C6 1.003 0.202 -3.154
Cl7 3.447 1.070 -5.106
H8 -2.707 -0.956 -0.174
H9 -2.352 1.887 1.619
H10 2.183 2.295 0.014
H11 -0.339 -1.065 -4.022

Bonds of each atom but hydrogen, with their lengths:
O1: N2 2.303
N2: O1 2.303, O3 2.306, C4 2.840
O3: N2 2.306
C4: N2 2.840, C5 2.818, H8 2.049, H9 2.056
C5: C4 2.818, C6 2.511, H10 2.043
C6: C5 2.511, Cl7 3.246, H11 2.040
Cl7: C6 3.246

Double bonds: O1=N2, C5=C6

SMILES: O=[N+]([O-])C/C=C/Cl

---

atom x y z
C1 1.303 4.691 -3.021
C2 0.467 1.951 -2.963
C3 0.266 0.886 -0.309
O4 0.787 2.178 1.525
C5 -0.578 -1.760 -0.203
C6 -0.899 -3.164 1.900
C7 -0.486 -2.389 4.566
O8 -1.689 -5.597 1.771
H9 3.128 4.914 -2.105
H10 -0.037 5.883 -2.015
H11 1.452 5.361 -4.960
H12 -1.372 1.707 -3.874
H13 1.774 0.747 -4.019
H14 -0.969 -2.645 -2.011
H15 -2.257 -2.580 5.598
H16 0.186 -0.460 4.667
H17 0.873 -3.673 5.428
H18 -1.948 -6.053 0.030

Bonds of each atom but hydrogen, with their lengths:
C1: C2 2.865, H9 2.054, H10 2.056, H11 2.057
C2: C1 2.865, C3 2.867, H12 2.067, H13 2.067
C3: C2 2.867, O4 2.303, C5 2.779
O4: C3 2.303
C5: C3 2.779, C6 2.549, H14 2.051
C6: C5 2.549, C7 2.807, O8 2.561
C7: C6 2.807, H15 2.059, H16 2.045, H17 2.059
O8: C6 2.561, H18 1.818

Double bonds: C3=O4, C5=C6

SMILES: CCC(=O)/C=C(\C)O